Conformers (computed, gas phase, atoms numbered as in the SMILES, hydrogens last, machine-learned potential, ±0.4 kJ/mol)

O=C(N[C@H]1SCS[C@H]1Cl)[C@]12CCCC[C@H]1SC2

conformer: shape, relative energy (kJ/mol)
- 1: O1-C2-N3-C4 -9°; C2-N3-C4-S5 169°; O1-C2-C10-C11 -85°, 0.0
- 2: O1-C2-N3-C4 -9°; C2-N3-C4-S5 170°; O1-C2-C10-C11 -174°; C2 on C10 axial; C17 on C10 axial; S16 on C15 axial, 1.4
- 3: O1-C2-N3-C4 -7°; C2-N3-C4-S5 166°; O1-C2-C10-C11 -14°, 6.5
- 4: O1-C2-N3-C4 -7°; C2-N3-C4-S5 167°; O1-C2-C10-C11 -8°, 6.6
- 5: O1-C2-N3-C4 -4°; C2-N3-C4-S5 168°; O1-C2-C10-C11 161°, 10.4

O=C(N[C@H]1SCS[C@H]1Cl)[C@]12CCCC[C@@H]1SC2

- 1: O1-C2-N3-C4 -7°; C2-N3-C4-S5 167°; O1-C2-C10-C11 -28°; C2 on C10 axial; C17 on C10 equatorial; S16 on C15 equatorial, 0.0
- 2: O1-C2-N3-C4 -1°; C2-N3-C4-S5 98°; O1-C2-C10-C11 -19°; C2 on C10 axial; C17 on C10 equatorial; S16 on C15 equatorial, 6.4
- 3: O1-C2-N3-C4 -5°; C2-N3-C4-S5 115°; O1-C2-C10-C11 -19°; C2 on C10 axial; C17 on C10 equatorial; S16 on C15 equatorial, 6.7
- 4: O1-C2-N3-C4 -6°; C2-N3-C4-S5 126°; O1-C2-C10-C11 -20°; C2 on C10 axial; C17 on C10 equatorial; S16 on C15 equatorial, 7.1

O=C(N[C@H]1SCS[C@H]1Cl)[C@@]12CCCC[C@@H]1SC2

- 1: O1-C2-N3-C4 -8°; C2-N3-C4-S5 168°; O1-C2-C10-C11 -93°, 0.0
- 2: O1-C2-N3-C4 -8°; C2-N3-C4-S5 164°; O1-C2-C10-C11 164°; C2 on C10 axial; C17 on C10 axial; S16 on C15 axial, 5.4
- 3: O1-C2-N3-C4 -10°; C2-N3-C4-S5 167°; O1-C2-C10-C11 -12°, 6.1
- 4: O1-C2-N3-C4 -9°; C2-N3-C4-S5 169°; O1-C2-C10-C11 -6°, 6.1

O=C(N[C@H]1SCS[C@@H]1Cl)[C@]12CCCC[C@H]1SC2

- 1: O1-C2-N3-C4 -2°; C2-N3-C4-S5 166°; O1-C2-C10-C11 -5°, 0.0
- 2: O1-C2-N3-C4 -7°; C2-N3-C4-S5 166°; O1-C2-C10-C11 -92°, 0.1
- 3: O1-C2-N3-C4 -3°; C2-N3-C4-S5 168°; O1-C2-C10-C11 92°, 1.6
- 4: O1-C2-N3-C4 0°; C2-N3-C4-S5 163°; O1-C2-C10-C11 -96°, 3.5

CC/N=C/COC

- 1: C1-C2-N3-C4 -123°; N3-C4-C5-O6 -133°; C4-C5-O6-C7 70°, 0.0
- 2: C1-C2-N3-C4 119°; N3-C4-C5-O6 -130°; C4-C5-O6-C7 71°, 0.1
- 3: C1-C2-N3-C4 122°; N3-C4-C5-O6 140°; C4-C5-O6-C7 178°, 0.2
- 4: C1-C2-N3-C4 -117°; N3-C4-C5-O6 -2°; C4-C5-O6-C7 75°, 6.0

CC/N=C\COC

- 1: C1-C2-N3-C4 -101°; N3-C4-C5-O6 165°; C4-C5-O6-C7 -73°, 0.0
- 2: C1-C2-N3-C4 155°; N3-C4-C5-O6 -170°; C4-C5-O6-C7 75°, 0.5
- 3: C1-C2-N3-C4 -103°; N3-C4-C5-O6 -176°; C4-C5-O6-C7 77°, 0.9
- 4: C1-C2-N3-C4 109°; N3-C4-C5-O6 -58°; C4-C5-O6-C7 -67°, 2.3